Calculated torsional profiles of FC(F)CC#CC1CCC1 (isolated molecules, the rest relaxed at each angle, atoms numbered as in the SMILES, hydrogens last, from a machine-learned potential, ±0.4 kJ/mol):

F1-C2-C4-C5 angle (degrees)	relative energy (kJ/mol)
0	20.2
30	11.2
60	0.3
90	4.4
120	11.8
150	5.3
180	0.0
210	5.3
240	11.8
270	4.4
300	0.3
330	11.2